Calculated vibrations (isolated molecules, harmonic)

Nc1c(/N=C/c2cc([N+](=O)[O-])cs2)c(Br)cc2nnsc12, C11H6BrN5O2S2:

Vibrational wavenumbers, cm⁻¹: 20, 28, 35, 63, 78, 93, 117, 131, 170, 194, 201, 203, 245, 259, 287, 302, 324, 381, 389, 401, 431, 470, 477, 513, 544, 549, 557, 566, 577, 629, 642, 658, 682, 704, 729, 747, 773, 791, 810, 822, 858, 864, 878, 891, 948, 962, 986, 1092, 1104, 1136, 1183, 1199, 1242, 1270, 1290, 1342, 1347, 1381, 1385, 1436, 1454, 1472, 1502, 1574, 1583, 1600, 1628, 1650, 1677, 3088, 3231, 3244, 3267, 3536, 3652
Zero-point energy: 439.9 kJ/mol
Entropy at 298.15 K (vibrations below 60 cm^-1 counted as 60): 587.9 J/(mol K)
Rotational constants (GHz): 0.451, 0.095, 0.083

Nc1c(NO)sc(NC(=O)Nc2cc[nH]c2)c1N, C9H12N6O2S:

Vibrational wavenumbers, cm⁻¹: 20, 22, 49, 54, 71, 88, 122, 124, 190, 217, 233, 251, 269, 281, 294, 322, 335, 393, 400, 408, 431, 446, 478, 492, 508, 519, 527, 573, 623, 649, 657, 698, 716, 720, 763, 783, 804, 817, 836, 870, 888, 892, 898, 966, 986, 1010, 1040, 1082, 1090, 1098, 1134, 1159, 1250, 1267, 1284, 1307, 1321, 1340, 1343, 1407, 1443, 1468, 1476, 1507, 1537, 1563, 1602, 1618, 1635, 1678, 1697, 1752, 3256, 3275, 3279, 3469, 3515, 3522, 3576, 3605, 3612, 3632, 3692, 3826
Zero-point energy: 604.4 kJ/mol
Entropy at 298.15 K (vibrations below 60 cm^-1 counted as 60): 569.6 J/(mol K)
Rotational constants (GHz): 0.738, 0.195, 0.167